**Calculated geometry and vibrations (isolated molecules, Å, at the energy minimum)**

O/N=C/[C@@H]1C[C@@H](Br)CS1, C5H8BrNOS

Frequencies (harmonic, cm-1): 52, 76, 94, 184, 211, 276, 312, 355, 407, 414, 481, 552, 570, 658, 738, 781, 885, 926, 953, 966, 992, 1007, 1092, 1127, 1152, 1178, 1238, 1249, 1264, 1289, 1305, 1317, 1364, 1446, 1473, 1489, 1696, 3030, 3058, 3104, 3118, 3123, 3125, 3137, 3843
Zero-point energy: 3.540 eV
Entropy at 298.15 K (vibrations below 60 cm^-1 counted as 60): 414.6 J/(mol K)
Rotational constants (GHz): 1.889, 0.465, 0.415

17
O/N=C/[C@@H]1C[C@@H](Br)CS1 C5H8BrNOS
H -2.3340 0.9355 -1.2264
H -3.2060 -0.3075 -0.3089
H -1.5403 -1.0837 -2.2469
H 1.3502 1.7803 0.2812
H 0.2742 0.4064 -1.5455
C 0.2212 -0.1315 0.5372
C 1.3236 0.8287 0.8079
H 0.3655 -1.0235 1.1426
N 2.2140 0.5212 1.6647
H 0.8404 -1.2417 -1.2259
C -1.3184 -0.9461 -1.1928
S -1.3899 0.6276 0.9774
O 3.1656 1.5418 1.7742
C 0.1048 -0.4912 -0.9431
H 3.7598 1.2008 2.4462
Br -1.6071 -2.7059 -0.3932
C -2.2237 0.0887 -0.5487

O/N=C/[C@@H]1C[C@@H](C(F)(F)F)C[C@H]1O, C7H10F3NO2

Frequencies (harmonic, cm-1): 38, 67, 87, 99, 145, 174, 228, 254, 304, 313, 365, 391, 408, 433, 472, 487, 518, 553, 596, 650, 654, 736, 798, 829, 935, 954, 962, 986, 1006, 1050, 1076, 1092, 1129, 1147, 1159, 1198, 1205, 1222, 1268, 1280, 1303, 1309, 1311, 1322, 1334, 1352, 1419, 1426, 1435, 1457, 1502, 1511, 1698, 2997, 3028, 3065, 3073, 3098, 3116, 3122, 3139, 3800, 3842
Zero-point energy: 4.831 eV
Entropy at 298.15 K (vibrations below 60 cm^-1 counted as 60): 461.6 J/(mol K)
Rotational constants (GHz): 1.745, 0.395, 0.352

23
O/N=C/[C@@H]1C[C@@H](C(F)(F)F)C[C@H]1O C7H10F3NO2
O -0.5785 -1.4535 -1.8709
F 2.7687 1.1294 -0.1959
O -2.1446 -3.1913 1.7407
H -0.7756 1.0224 1.4377
F 2.1400 2.9126 0.8348
C 0.4626 1.6495 -0.2311
C 1.8851 2.1391 -0.2298
H -0.3152 -1.8183 2.2782
H -0.3964 1.3623 -2.2392
C 0.1744 0.7366 0.9863
H -1.1042 -2.1619 -1.4870
C 0.1515 0.8062 -1.4840
H -0.1520 2.5470 -0.1933
N -1.6212 -2.3164 0.7811
F 2.1595 2.8654 -1.3197
H 0.9396 0.8117 1.7562
H -1.6617 -0.1022 -0.7506
C 0.0602 -0.6668 0.3840
H 1.0662 -1.0439 0.1706
H -2.8632 -3.6193 1.2702
C -0.6227 -0.3894 -0.9521
C -0.6419 -1.6532 1.2535
H 1.0695 0.4341 -1.9400

O/N=C\[C@@H]1C[C@@H](C(F)(F)F)C[C@@H]1O, C7H10F3NO2

Frequencies (harmonic, cm-1): 20, 52, 69, 122, 141, 187, 205, 235, 288, 336, 351, 380, 415, 438, 480, 523, 565, 587, 637, 679, 718, 750, 819, 873, 886, 906, 930, 949, 986, 990, 1055, 1091, 1110, 1138, 1160, 1202, 1209, 1222, 1230, 1290, 1303, 1307, 1319, 1329, 1340, 1352, 1375, 1400, 1424, 1433, 1487, 1502, 1702, 3059, 3072, 3076, 3088, 3105, 3128, 3142, 3171, 3829, 3842
Zero-point energy: 4.836 eV
Entropy at 298.15 K (vibrations below 60 cm^-1 counted as 60): 461.8 J/(mol K)
Rotational constants (GHz): 1.598, 0.427, 0.401

23
O/N=C\[C@@H]1C[C@@H](C(F)(F)F)C[C@@H]1O C7H10F3NO2
H -0.0783 1.7937 0.9070
F 2.1789 1.1330 -2.8043
H -1.4131 -3.3125 2.4269
F 2.7582 2.1798 -1.0114
C -0.1183 -0.3619 0.7913
H 0.2329 2.0420 -1.3503
C 0.5535 0.9904 0.5324
O -2.1267 0.3346 -0.4132
F 2.7653 0.0268 -1.0500
C -1.0138 -0.5514 -0.4441
O -1.0586 -2.6104 1.8770
C 0.6623 1.1044 -1.0043
N -1.3366 -1.4661 2.6421
C -0.8644 -0.4188 2.0845
H -1.3462 -1.5830 -0.5543
H 1.5199 1.0718 1.0257
H -0.6884 0.1580 -2.4643
H -1.0648 0.4918 2.6364
C 2.0916 1.1112 -1.4679
H -2.7308 0.0342 0.2698
C -0.1149 -0.0966 -1.5775
H 0.5719 -0.9044 -1.8299
H 0.6204 -1.1664 0.7783

O/N=C\[C@@H]1C[C@@H](C(F)(F)F)C[C@H]1O, C7H10F3NO2

Frequencies (harmonic, cm-1): 24, 62, 83, 100, 139, 199, 232, 259, 307, 347, 356, 415, 451, 482, 497, 504, 546, 576, 594, 609, 700, 739, 843, 864, 874, 909, 942, 962, 996, 1053, 1062, 1097, 1126, 1131, 1154, 1185, 1206, 1246, 1265, 1287, 1301, 1307, 1311, 1328, 1344, 1352, 1373, 1394, 1438, 1450, 1498, 1516, 1702, 3005, 3057, 3065, 3068, 3074, 3122, 3137, 3167, 3802, 3844
Zero-point energy: 4.840 eV
Entropy at 298.15 K (vibrations below 60 cm^-1 counted as 60): 458.3 J/(mol K)
Rotational constants (GHz): 1.759, 0.406, 0.363

23
O/N=C\[C@@H]1C[C@@H](C(F)(F)F)C[C@H]1O C7H10F3NO2
C 0.4656 -0.8015 -0.4408
H 0.1350 -1.4778 -1.2305
H -2.0465 0.5466 -0.3095
F 0.4953 3.5752 -0.7853
O -1.6395 -1.7727 0.4619
C 1.7579 -1.3250 0.1052
H -0.2086 -0.8634 1.6292
C -0.5654 2.8383 -0.4246
C 0.5843 0.6427 -0.9630
C -1.3120 0.5960 0.4961
F -1.2294 3.5331 0.5076
C -0.6651 -0.7735 0.6376
O 0.8135 -3.2983 0.4392
H 1.1233 -4.1513 0.7509
H -1.1760 -2.6138 0.5200
H 0.0678 0.7369 -1.9171
H -1.8126 0.9190 1.4052
H 0.5026 1.6771 0.9419
F -1.3648 2.7540 -1.4954
H 2.6279 -0.6812 0.1647
N 1.9785 -2.5056 0.5352
H 1.6154 0.9577 -1.1133
C -0.1474 1.4875 0.0846

O/N=C/[C@@H]1C[C@H]([C@@H](O)c2cc(F)nnn2)CCS1, C10H13FN4O2S

Frequencies (harmonic, cm-1): 27, 28, 54, 76, 90, 114, 141, 184, 196, 217, 225, 236, 246, 261, 299, 327, 370, 400, 406, 407, 428, 464, 469, 511, 562, 611, 651, 674, 700, 716, 742, 793, 824, 839, 895, 916, 926, 946, 950, 965, 975, 1023, 1034, 1038, 1055, 1073, 1109, 1130, 1144, 1152, 1164, 1213, 1226, 1241, 1242, 1266, 1286, 1299, 1316, 1329, 1344, 1346, 1376, 1400, 1411, 1421, 1442, 1459, 1472, 1476, 1487, 1584, 1624, 1698, 3009, 3012, 3012, 3028, 3041, 3045, 3062, 3103, 3111, 3124, 3248, 3843, 3854
Zero-point energy: 6.461 eV
Entropy at 298.15 K (vibrations below 60 cm^-1 counted as 60): 552.3 J/(mol K)
Rotational constants (GHz): 0.513, 0.231, 0.183

31
O/N=C/[C@@H]1C[C@H]([C@@H](O)c2cc(F)nnn2)CCS1 C10H13FN4O2S
N -0.5204 3.6315 -1.4967
H 1.9408 1.8645 0.9076
H -0.3348 1.1359 1.2713
H 2.9054 -0.1855 0.3927
O 2.4910 0.2944 -0.3264
C 1.4940 1.1411 0.2165
H -2.3095 -3.4432 -2.8256
H -0.8601 -0.2062 3.3857
C 1.2419 1.6825 -2.2461
N -1.8360 -2.4779 -1.3067
C 0.3961 0.3778 0.9701
H -3.0749 -2.8027 0.2996
H 1.9376 0.9175 -2.5488
C -0.2954 -0.6411 0.0668
H 1.7248 -1.0030 1.9814
H 1.4596 0.5246 2.8338
S -0.8866 -2.2964 2.2123
H 0.3316 -1.3589 3.9863
C 0.9713 -0.2519 2.2374
C 0.9207 1.9271 -0.9287
C -1.4499 -1.3396 0.7676
C -0.0976 -0.9268 3.0838
H -0.6903 -0.1425 -0.8213
H 0.4181 -1.3889 -0.2797
C 0.5859 2.5114 -3.1325
N 0.0520 2.8916 -0.5787
N -0.2634 3.4524 -2.7892
H -2.1571 -0.5940 1.1473
O -2.6834 -3.3908 -1.9434
F 0.7979 2.3816 -4.4305
C -2.2091 -2.2843 -0.1059

O/N=C/[C@@H]1C[C@@H](COc2cccc3c2NCC3)C[C@@H]2CCC[C@H]2C1, C20H28N2O2

Frequencies (harmonic, cm-1): 14, 19, 24, 28, 46, 74, 87, 94, 144, 152, 160, 176, 194, 201, 251, 260, 271, 281, 299, 306, 315, 350, 376, 395, 407, 470, 474, 502, 512, 529, 551, 556, 585, 599, 608, 616, 647, 684, 722, 744, 754, 777, 783, 802, 803, 863, 874, 882, 889, 902, 906, 931, 946, 955, 961, 962, 968, 976, 987, 992, 1012, 1032, 1042, 1055, 1060, 1083, 1086, 1089, 1106, 1110, 1124, 1138, 1173, 1178, 1183, 1190, 1193, 1206, 1220, 1231, 1234, 1246, 1261, 1272, 1280, 1283, 1288, 1292, 1299, 1307, 1314, 1328, 1329, 1331, 1334, 1339, 1347, 1356, 1363, 1365, 1380, 1388, 1400, 1408, 1413, 1419, 1439, 1453, 1483, 1487, 1492, 1495, 1499, 1502, 1504, 1518, 1521, 1525, 1535, 1643, 1669, 1698, 2984, 2999, 3000, 3008, 3010, 3021, 3025, 3029, 3029, 3035, 3038, 3049, 3055, 3056, 3058, 3063, 3078, 3085, 3093, 3109, 3112, 3115, 3119, 3184, 3199, 3214, 3576, 3845
Zero-point energy: 12.421 eV
Entropy at 298.15 K (vibrations below 60 cm^-1 counted as 60): 644.7 J/(mol K)
Rotational constants (GHz): 0.395, 0.129, 0.107

52
O/N=C/[C@@H]1C[C@@H](COc2cccc3c2NCC3)C[C@@H]2CCC[C@H]2C1 C20H28N2O2
C -0.6429 -4.2353 -2.9546
H -1.3597 2.0104 -2.1072
C 0.1265 0.1112 2.9145
H 3.8039 -2.3992 -1.7422
C -0.7479 3.1762 -0.4143
H -2.4750 -1.2399 -0.8675
H 0.6070 0.4039 0.8352
O -0.4312 -1.0628 -1.0506
H 3.5343 -4.7444 -2.1184
H 1.2878 2.8259 0.1120
H -4.0060 5.8891 -0.1317
H -0.4475 3.8951 -1.1791
C 1.4807 -4.0267 -1.8829
H -2.0194 -2.6155 -2.6637
C 1.4275 2.1810 2.7192
H 2.0952 -1.2559 -0.5034
H -0.6504 2.6433 2.4491
H -1.9148 -0.3444 -2.2973
H -2.2248 1.0872 1.6659
C 1.0861 -2.8094 -1.3476
C -0.1731 -2.2772 -1.6147
C 0.3781 3.1497 0.6283
C -0.9284 1.8228 -1.1208
C 0.1770 2.2548 1.8407
H -2.8534 1.1007 -0.5336
H -1.3313 -4.7787 -3.5859
H 2.1543 0.3766 3.7112
H 0.3908 -0.9392 2.7992
C 3.3292 -2.9250 -0.9068
H 1.5948 3.0941 3.2900
N -2.5375 4.7603 -0.3398
H 0.0627 1.3973 -1.2918
H -1.7756 -0.5456 1.2514
H -0.7956 0.1484 3.4996
H 2.8214 -5.0045 -0.5231
H 0.9192 1.2261 4.6126
H 0.9164 -5.7117 -3.1014
H 2.2964 2.0432 2.0699
H -2.5356 3.1908 0.9689
C -1.5355 0.5017 1.0495
N 2.0720 -2.2644 -0.5160
C -2.0317 3.6986 0.1492
C -1.8137 0.7711 -0.4417
C 1.2285 0.9402 3.6084
C 0.6174 -4.7594 -2.6859
O -3.7331 5.0896 0.3230
C -1.7327 -0.5237 -1.2326
C -1.0393 -3.0021 -2.4276
H 4.0235 -2.9602 -0.0711
C -0.1258 0.7799 1.5569
C 2.8704 -4.3166 -1.3704
H 0.5607 4.1724 0.9689